Effects of one substituent (calculated, isolated molecules, 298.15 K, ±1.9 kJ/mol)

Bond dissociation enthalpy:

substituent: molecule, product, bond dissociation enthalpy (kJ/mol)
hydroxy: O=CCCCO, O=CC[CH]CO + [H], 413
vinyl: C=CCCCC=O, C=CC[CH]CC=O + [H], 417
trifluoromethyl: O=CCCCC(F)(F)F, O=CC[CH]CC(F)(F)F + [H], 418
cyano: N#CCCCC=O, N#CC[CH]CC=O + [H], 422
propynyl: CC#CCCCC=O, CC#CC[CH]CC=O + [H], 420
cyclopropyl: O=CCCCC1CC1, O=CC[CH]CC1CC1 + [H], 415
methylthio: CSCCCC=O, CSC[CH]CC=O + [H], 409
carboxy: O=CCCCC(=O)O, O=CC[CH]CC(=O)O + [H], 420
amino: NCCCC=O, NC[CH]CC=O + [H], 419
methoxycarbonyl: COC(=O)CCCC=O, COC(=O)C[CH]CC=O + [H], 420
ethyl: CCCCCC=O, CCC[CH]CC=O + [H], 415
acetamido: CC(=O)NCCCC=O, CC(=O)NC[CH]CC=O + [H], 417

Hydrolysis of the C(=O)-O bond with O:

substituent: molecule, product, reaction enthalpy (kJ/mol)
fluoro: O=C(CF)OCS, O=C(O)CF + OCS, 13
carboxy: O=C(O)CC(=O)OCS, O=C(O)CC(=O)O + OCS, 13
tert-butyl: CC(C)(C)CC(=O)OCS, CC(C)(C)CC(=O)O + OCS, 15
aminomethyl: NCCC(=O)OCS, NCCC(=O)O + OCS, 13
ethyl: CCCC(=O)OCS, CCCC(=O)O + OCS, 13
vinyl: C=CCC(=O)OCS, C=CCC(=O)O + OCS, 14
methylsulfonyl: CS(=O)(=O)CC(=O)OCS, CS(=O)(=O)CC(=O)O + OCS, 16
cyano: N#CCC(=O)OCS, N#CCC(=O)O + OCS, 14
4-cyanophenyl: N#Cc1ccc(CC(=O)OCS)cc1, N#Cc1ccc(CC(=O)O)cc1 + OCS, 15
4-methylphenyl: Cc1ccc(CC(=O)OCS)cc1, Cc1ccc(CC(=O)O)cc1 + OCS, 15
ethynyl: C#CCC(=O)OCS, C#CCC(=O)O + OCS, 14
propargyl: C#CCCC(=O)OCS, C#CCCC(=O)O + OCS, 13